# Bond dissociation enthalpy by substituent, computed (isolated molecules, 298.15 K, from a machine-learned potential, ±0.5 kcal/mol)

substituent,molecule,product,bond dissociation enthalpy (kcal/mol)
aminomethyl,NCCNC(=O)OCCN,NCCNC([O])=O + [CH2]CN,89.4
tert-butyl,CC(C)(C)CNC(=O)OCCN,CC(C)(C)CNC([O])=O + [CH2]CN,89.8
methyl,CCNC(=O)OCCN,CCNC([O])=O + [CH2]CN,90.0
H,CNC(=O)OCCN,CNC([O])=O + [CH2]CN,90.0
vinyl,C=CCNC(=O)OCCN,C=CCNC([O])=O + [CH2]CN,90.2
mercapto,NCCOC(=O)NCS,[CH2]CN + [O]C(=O)NCS,91.6
bromo,NCCOC(=O)NCBr,[CH2]CN + [O]C(=O)NCBr,92.3
nitro,NCCOC(=O)NC[N+](=O)[O-],[CH2]CN + [O]C(=O)NC[N+](=O)[O-],93.6

substituent,molecule,product,bond dissociation enthalpy (kcal/mol)
cyclopropyl,NCCC(O)CC1CC1,NCC[CH]O + [CH2]C1CC1,81.7
carboxy,NCCC(O)CC(=O)O,NCC[CH]O + [CH2]C(=O)O,83.0
chloro,NCCC(O)CCl,NCC[CH]O + [CH2]Cl,84.6
carbamoyl,NCCC(O)CC(N)=O,NCC[CH]O + [CH2]C(N)=O,84.6
H,CC(O)CCN,[CH3] + NCC[CH]O,85.4
nitro,NCCC(O)C[N+](=O)[O-],NCC[CH]O + [CH2][N+](=O)[O-],86.3
fluoro,NCCC(O)CF,NCC[CH]O + [CH2]F,87.3
methylsulfonyl,CS(=O)(=O)CC(O)CCN,[CH2]S(C)(=O)=O + NCC[CH]O,89.9